Computed positions (nm), a molecule relaxed and distorted. Atoms in the order of the SMILES, hydrogens last

O=C1N[C@H](CF)[C@@H]1C1CC1

182.1 kJ/mol higher:
atom,x (nm),y (nm),z (nm)
O1,0.1528,0.2202,0.0741
C2,0.1305,0.1171,0.0027
N3,0.1179,0.0976,-0.1343
C4,0.0839,-0.0398,-0.1277
C5,-0.0565,-0.0841,-0.1829
F6,-0.0337,-0.0659,-0.3367
C7,0.0942,-0.0351,0.0195
C8,-0.0355,-0.0555,0.1116
C9,-0.0545,0.0188,0.2297
C10,-0.1344,0.0462,0.1052
H11,0.1338,0.1582,-0.2149
H12,0.1609,-0.1017,-0.1744
H13,-0.1307,-0.0093,-0.1546
H14,-0.0738,-0.1803,-0.1714
H15,0.1784,-0.0918,0.0582
H16,-0.0597,-0.1593,0.1093
H17,0.0136,0.0920,0.2560
H18,-0.0965,-0.0355,0.3155
H19,-0.2483,0.0039,0.1159
H20,-0.1268,0.1370,0.0578

Relaxed:
atom,x (nm),y (nm),z (nm)
O1,0.1535,0.2084,0.0709
C2,0.1270,0.1138,0.0015
N3,0.1173,0.0976,-0.1338
C4,0.0837,-0.0447,-0.1293
C5,-0.0494,-0.0790,-0.1898
F6,-0.0406,-0.0642,-0.3279
C7,0.0902,-0.0340,0.0263
C8,-0.0339,-0.0600,0.1066
C9,-0.0558,0.0167,0.2340
C10,-0.1435,0.0427,0.1149
H11,0.1403,0.1589,-0.2102
H12,0.1612,-0.1082,-0.1724
H13,-0.1277,-0.0127,-0.1540
H14,-0.0761,-0.1827,-0.1691
H15,0.1751,-0.0888,0.0670
H16,-0.0657,-0.1635,0.1081
H17,0.0169,0.0927,0.2582
H18,-0.0981,-0.0365,0.3179
H19,-0.2455,0.0073,0.1176
H20,-0.1289,0.1364,0.0631